## Bond strengths (computed, gas phase, 298.15 K, some bonds left out, ±0.6 kcal/mol)

### CC(C)(C)c1ccc2cc(Cl)oc2c1

bond: radicals formed | bond dissociation enthalpy (kcal/mol)
C-H: CC(C)(C)c1ccc2[c]c(Cl)oc2c1 + [H] | 121.3
C-H: CC(C)(C)c1[c]c2oc(Cl)cc2cc1 + [H] | 114.0
C-H: CC(C)(C)c1c[c]c2cc(Cl)oc2c1 + [H] | 113.4
C-H: CC(C)(C)c1[c]cc2cc(Cl)oc2c1 + [H] | 111.9
C-H: [CH2]C(C)(C)c1ccc2cc(Cl)oc2c1 + [H] | 102.0
C-Cl: CC(C)(C)c1ccc2c[c]oc2c1 + [Cl] | 101.3
C-C: C[C](C)C + Clc1cc2cc[c]cc2o1 | 98.9
C-C: [CH3] + C[C](C)c1ccc2cc(Cl)oc2c1 | 75.5

### NC(=O)CNS(=O)(=O)c1cccc(F)c1

C-F: NC(=O)CNS(=O)(=O)c1c[c]ccc1 + [F] | 125.9
C-H: NC(=O)CNS(=O)(=O)c1[c]c(F)ccc1 + [H] | 117.2
C-H: NC(=O)CNS(=O)(=O)c1cc[c]c(F)c1 + [H] | 115.5
C-H: NC(=O)CNS(=O)(=O)c1[c]ccc(F)c1 + [H] | 115.1
N-H: [NH]C(=O)CNS(=O)(=O)c1cccc(F)c1 + [H] | 114.7
C-H: NC(=O)CNS(=O)(=O)c1c[c]cc(F)c1 + [H] | 113.3
N-H: NC(=O)C[N]S(=O)(=O)c1cccc(F)c1 + [H] | 103.1
C-N: [NH2] + O=[C]CNS(=O)(=O)c1cccc(F)c1 | 100.7
C-N: [CH2]C(N)=O + [NH]S(=O)(=O)c1cccc(F)c1 | 87.1
C-H: NC(=O)[CH]NS(=O)(=O)c1cccc(F)c1 + [H] | 86.3
C-S: NC(=O)CN[S](=O)=O + Fc1c[c]ccc1 | 84.7
C-C: N[C]=O + [CH2]NS(=O)(=O)c1cccc(F)c1 | 83.3
N-S: [NH]CC(N)=O + O=[S](=O)c1cccc(F)c1 | 73.1

### CS(=O)(=O)C1=CCCC1c1cccs1

C-H: CS(=O)(=O)C1=CCCC1c1cc[c]s1 + [H] | 117.7
C-H: CS(=O)(=O)C1=CCCC1c1[c]ccs1 + [H] | 116.0
C-H: CS(=O)(=O)C1=[C]CCC1c1cccs1 + [H] | 115.8
C-H: CS(=O)(=O)C1=CCCC1c1c[c]cs1 + [H] | 115.6
C-H: [CH2]S(=O)(=O)C1=CCCC1c1cccs1 + [H] | 104.3
C-H: CS(=O)(=O)C1=CC[CH]C1c1cccs1 + [H] | 97.0
C-C: CS(=O)(=O)C1=CCC[CH]1 + [c]1cccs1 | 96.1
C-S: C[S](=O)=O + [C]1=CCCC1c1cccs1 | 87.4
C-H: CS(=O)(=O)C1=C[CH]CC1c1cccs1 + [H] | 83.7
C-H: CS(=O)(=O)C1=CCC[C]1c1cccs1 + [H] | 78.3
C-S: [CH3] + O=[S](=O)C1=CCCC1c1cccs1 | 73.2

### COC(=O)CC(C)C(C)=O

C-H: [CH2]C(CC(=O)OC)C(C)=O + [H] | 101.4
C-O: C[O] + CC(=O)C(C)C[C]=O | 101.3
C-H: [CH2]OC(=O)CC(C)C(C)=O + [H] | 99.6
C-H: [CH2]C(=O)C(C)CC(=O)OC + [H] | 96.8
C-C: CO[C]=O + [CH2]C(C)C(C)=O | 96.4
C-H: COC(=O)[CH]C(C)C(C)=O + [H] | 95.2
C-H: COC(=O)C[C](C)C(C)=O + [H] | 90.7
C-O: [CH3] + CC(=O)C(C)CC([O])=O | 88.8
C-C: COC(=O)CC(C)[C]=O + [CH3] | 86.0
C-C: C[CH]CC(=O)OC + C[C]=O | 83.8
C-C: COC(=O)C[CH]C(C)=O + [CH3] | 82.8
C-C: [CH2]C(=O)OC + C[CH]C(C)=O | 78.1

### COC(=O)C1CCCC(S)O1

C-H: COC(=O)C1[CH]CCC(S)O1 + [H] | 100.6
C-H: [CH2]OC(=O)C1CCCC(S)O1 + [H] | 99.4
C-H: COC(=O)C1C[CH]CC(S)O1 + [H] | 99.2
C-H: COC(=O)C1CC[CH]C(S)O1 + [H] | 99.1
C-O: C[O] + O=[C]C1CCCC(S)O1 | 98.8
C-H: COC(=O)C1CCC[C](S)O1 + [H] | 92.6
C-C: CO[C]=O + SC1CCC[CH]O1 | 88.4
S-H: COC(=O)C1CCCC([S])O1 + [H] | 87.8
C-O: [CH3] + [O]C(=O)C1CCCC(S)O1 | 87.4
C-S: COC(=O)C1CCC[CH]O1 + [SH] | 73.0

### CC(=O)CC(CCC=O)S(C)(=O)=O

C-H: [CH2]S(=O)(=O)C(CCC=O)CC(C)=O + [H] | 104.5
C-H: CC(=O)CC([CH]CC=O)S(C)(=O)=O + [H] | 98.6
C-H: [CH2]C(=O)CC(CCC=O)S(C)(=O)=O + [H] | 97.3
C-H: CC(=O)C[C](CCC=O)S(C)(=O)=O + [H] | 97.0
C-H: CC(=O)[CH]C(CCC=O)S(C)(=O)=O + [H] | 92.4
C-H: CC(=O)CC(C[CH]C=O)S(C)(=O)=O + [H] | 90.8
C-C: CC(=O)C[CH]S(C)(=O)=O + [CH2]CC=O | 90.4
C-H: CC(=O)CC(CC[C]=O)S(C)(=O)=O + [H] | 90.2
C-C: [CH3] + CS(=O)(=O)C(C[C]=O)CCC=O | 86.7
C-C: [CH2]C(C)=O + CS(=O)(=O)[CH]CCC=O | 85.0
C-C: [CH2]CC(CC(C)=O)S(C)(=O)=O + [CH]=O | 84.8
C-C: C[C]=O + [CH2]C(CCC=O)S(C)(=O)=O | 84.0
C-C: [CH2]C(CC(C)=O)S(C)(=O)=O + [CH2]C=O | 83.7
C-S: CC(=O)C[CH]CCC=O + C[S](=O)=O | 73.1
C-S: CC(=O)CC(CCC=O)[S](=O)=O + [CH3] | 71.6